Effects of one substituent (calculated, gas phase, 298.15 K, machine-learned potential, ±0.5 kcal/mol)

**Addition of methanol to the carbonyl group with CO**

substituent: molecule | product | reaction enthalpy (kcal/mol)
cyclopropyl: C#CCC(=O)c1cccc(C2CC2)c1 | C#CCC(O)(OC)c1cccc(C2CC2)c1 | -9.8
ethyl: C#CCC(=O)c1cccc(CC)c1 | C#CCC(O)(OC)c1cccc(CC)c1 | -9.8
methoxycarbonyl: C#CCC(=O)c1cccc(C(=O)OC)c1 | C#CCC(O)(OC)c1cccc(C(=O)OC)c1 | -10.2
methylthio: C#CCC(=O)c1cccc(SC)c1 | C#CCC(O)(OC)c1cccc(SC)c1 | -8.5
phenyl: C#CCC(=O)c1cccc(-c2ccccc2)c1 | C#CCC(O)(OC)c1cccc(-c2ccccc2)c1 | -9.8
methylsulfonyl: C#CCC(=O)c1cccc(S(C)(=O)=O)c1 | C#CCC(O)(OC)c1cccc(S(C)(=O)=O)c1 | -10.3
mercapto: C#CCC(=O)c1cccc(S)c1 | C#CCC(O)(OC)c1cccc(S)c1 | -10.1
bromo: C#CCC(=O)c1cccc(Br)c1 | C#CCC(O)(OC)c1cccc(Br)c1 | -10.5
trifluoromethyl: C#CCC(=O)c1cccc(C(F)(F)F)c1 | C#CCC(O)(OC)c1cccc(C(F)(F)F)c1 | -10.6
benzyl: C#CCC(=O)c1cccc(Cc2ccccc2)c1 | C#CCC(O)(OC)c1cccc(Cc2ccccc2)c1 | -9.3
isopropyl: C#CCC(=O)c1cccc(C(C)C)c1 | C#CCC(O)(OC)c1cccc(C(C)C)c1 | -9.7
fluoro: C#CCC(=O)c1cccc(F)c1 | C#CCC(O)(OC)c1cccc(F)c1 | -10.4
chloro: C#CCC(=O)c1cccc(Cl)c1 | C#CCC(O)(OC)c1cccc(Cl)c1 | -10.5
carbamoyl: C#CCC(=O)c1cccc(C(N)=O)c1 | C#CCC(O)(OC)c1cccc(C(N)=O)c1 | -10.2
aminomethyl: C#CCC(=O)c1cccc(CN)c1 | C#CCC(O)(OC)c1cccc(CN)c1 | -9.6
nitro: C#CCC(=O)c1cccc([N+](=O)[O-])c1 | C#CCC(O)(OC)c1cccc([N+](=O)[O-])c1 | -10.8
tert-butyl: C#CCC(=O)c1cccc(C(C)(C)C)c1 | C#CCC(O)(OC)c1cccc(C(C)(C)C)c1 | -9.6
cyano: C#CCC(=O)c1cccc(C#N)c1 | C#CCC(O)(OC)c1cccc(C#N)c1 | -10.8
hydroxy: C#CCC(=O)c1cccc(O)c1 | C#CCC(O)(OC)c1cccc(O)c1 | -9.5
methoxy: C#CCC(=O)c1cccc(OC)c1 | C#CCC(O)(OC)c1cccc(OC)c1 | -9.5

**Deprotonation enthalpy**

substituent: molecule | product | deprotonation enthalpy (kcal/mol)
carbamoyl: NC(=O)CC(O)CC(F)(F)F | NC(=O)[CH-]C(O)CC(F)(F)F | 359.6
formyl: O=CCC(O)CC(F)(F)F | O=C[CH-]C(O)CC(F)(F)F | 347.3
cyano: N#CCC(O)CC(F)(F)F | N#C[CH-]C(O)CC(F)(F)F | 356.6
nitro: O=[N+]([O-])CC(O)CC(F)(F)F | O=[N+]([O-])[CH-]C(O)CC(F)(F)F | 339.4
carboxy: O=C(O)CC(O)CC(F)(F)F | O=C(O)[CH-]C(O)CC(F)(F)F | 353.3
methoxycarbonyl: COC(=O)CC(O)CC(F)(F)F | COC(=O)[CH-]C(O)CC(F)(F)F | 357.3
methylsulfonyl: CS(=O)(=O)CC(O)CC(F)(F)F | CS(=O)(=O)[CH-]C(O)CC(F)(F)F | 353.9
acetyl: CC(=O)CC(O)CC(F)(F)F | CC(=O)[CH-]C(O)CC(F)(F)F | 350.2

**Proton affinity**

substituent: molecule | product | proton affinity (kcal/mol)
fluoro: CS(=O)(=O)C1CN(F)CCO1 | CS(=O)(=O)C1C[NH+](F)CCO1 | 209.6
aminomethyl: CS(=O)(=O)C1CN(CN)CCO1 | CS(=O)(=O)C1C[NH+](CN)CCO1 | 231.0
mercapto: CS(=O)(=O)C1CN(S)CCO1 | CS(=O)(=O)C1C[NH+](S)CCO1 | 216.0
nitro: CS(=O)(=O)C1CN([N+](=O)[O-])CCO1 | CS(=O)(=O)C1C[NH+]([N+](=O)[O-])CCO1 | 200.0
cyclopropyl: CS(=O)(=O)C1CN(C2CC2)CCO1 | CS(=O)(=O)C1C[NH+](C2CC2)CCO1 | 222.8
phenyl: CS(=O)(=O)C1CN(c2ccccc2)CCO1 | CS(=O)(=O)C1C[NH+](c2ccccc2)CCO1 | 228.7
methylthio: CSN1CCOC(S(C)(=O)=O)C1 | CS[NH+]1CCOC(S(C)(=O)=O)C1 | 221.1
acetamido: CC(=O)NN1CCOC(S(C)(=O)=O)C1 | CC(=O)N[NH+]1CCOC(S(C)(=O)=O)C1 | 222.1
H: CS(=O)(=O)C1CNCCO1 | CS(=O)(=O)C1C[NH2+]CCO1 | 224.3
vinyl: C=CN1CCOC(S(C)(=O)=O)C1 | C=C[NH+]1CCOC(S(C)(=O)=O)C1 | 222.9
ethyl: CCN1CCOC(S(C)(=O)=O)C1 | CC[NH+]1CCOC(S(C)(=O)=O)C1 | 231.4
acetoxy: CC(=O)ON1CCOC(S(C)(=O)=O)C1 | CC(=O)O[NH+]1CCOC(S(C)(=O)=O)C1 | 222.0
bromo: CS(=O)(=O)C1CN(Br)CCO1 | CS(=O)(=O)C1C[NH+](Br)CCO1 | 207.0
hydroxy: CS(=O)(=O)C1CN(O)CCO1 | CS(=O)(=O)C1C[NH+](O)CCO1 | 207.3
benzyl: CS(=O)(=O)C1CN(Cc2ccccc2)CCO1 | CS(=O)(=O)C1C[NH+](Cc2ccccc2)CCO1 | 233.3
trifluoromethyl: CS(=O)(=O)C1CN(C(F)(F)F)CCO1 | CS(=O)(=O)C1C[NH+](C(F)(F)F)CCO1 | 207.5
isopropyl: CC(C)N1CCOC(S(C)(=O)=O)C1 | CC(C)[NH+]1CCOC(S(C)(=O)=O)C1 | 233.6
methyl: CN1CCOC(S(C)(=O)=O)C1 | C[NH+]1CCOC(S(C)(=O)=O)C1 | 221.0
tert-butyl: CC(C)(C)N1CCOC(S(C)(=O)=O)C1 | CC(C)(C)[NH+]1CCOC(S(C)(=O)=O)C1 | 235.5
methoxy: CON1CCOC(S(C)(=O)=O)C1 | CO[NH+]1CCOC(S(C)(=O)=O)C1 | 221.7